## Computed tautomeric equilibria (gas phase, 298.15 K, ±2 kJ/mol)

{"tautomer_a": "C(=CC1CCCCC1)c1nn[nH]n1", "tautomer_b": "C(=CC1CCCCC1)c1nnn[nH]1", "delta_h_a_to_b_kj_per_mol": 2, "delta_g_a_to_b_kj_per_mol": -1}
{"tautomer_a": "C(=CC1CCCCC1)c1nn[nH]n1", "tautomer_b": "C(CC1CCCCC1)=C1N=NN=N1", "delta_h_a_to_b_kj_per_mol": 96, "delta_g_a_to_b_kj_per_mol": 94}
{"tautomer_a": "NC(=O)c1cccc(S)c1", "tautomer_b": "NC(=O)C1=CC=CC(=S)C1", "delta_h_a_to_b_kj_per_mol": 102, "delta_g_a_to_b_kj_per_mol": 101}
{"tautomer_a": "NC(=O)c1cccc(S)c1", "tautomer_b": "N=C(O)C1=CC=CC(=S)C1", "delta_h_a_to_b_kj_per_mol": 145, "delta_g_a_to_b_kj_per_mol": 147}
{"tautomer_a": "NC(=O)c1cccc(S)c1", "tautomer_b": "N=C(O)c1cccc(S)c1", "delta_h_a_to_b_kj_per_mol": 47, "delta_g_a_to_b_kj_per_mol": 48}
{"tautomer_a": "NCCC(=O)OCC(F)(F)F", "tautomer_b": "NCC=C(O)OCC(F)(F)F", "delta_h_a_to_b_kj_per_mol": 93, "delta_g_a_to_b_kj_per_mol": 95}
{"tautomer_a": "CC(=O)OC(N)C(=O)OCC=O", "tautomer_b": "CC(=O)OC(N)C(=O)OC=CO", "delta_h_a_to_b_kj_per_mol": 42, "delta_g_a_to_b_kj_per_mol": 44}
{"tautomer_a": "CC(=O)OC(N)C(=O)OCC=O", "tautomer_b": "C=C(O)OC(N)C(=O)OC=CO", "delta_h_a_to_b_kj_per_mol": 133, "delta_g_a_to_b_kj_per_mol": 141}
{"tautomer_a": "CC(=O)OC(N)C(=O)OCC=O", "tautomer_b": "CC(=O)OC(=N)C(O)OCC=O", "delta_h_a_to_b_kj_per_mol": 79, "delta_g_a_to_b_kj_per_mol": 80}
{"tautomer_a": "CC(=O)OC(N)C(=O)OCC=O", "tautomer_b": "C=C(O)OC(N)C(=O)OCC=O", "delta_h_a_to_b_kj_per_mol": 115, "delta_g_a_to_b_kj_per_mol": 121}
{"tautomer_a": "CC(=O)Oc1cscc1Br", "tautomer_b": "C=C(O)Oc1cscc1Br", "delta_h_a_to_b_kj_per_mol": 104, "delta_g_a_to_b_kj_per_mol": 106}
{"tautomer_a": "CC(=O)Nc1c[nH]c(O)n1", "tautomer_b": "C=C(O)Nc1c[nH]c(O)n1", "delta_h_a_to_b_kj_per_mol": 109, "delta_g_a_to_b_kj_per_mol": 110}
{"tautomer_a": "CC(=O)Nc1c[nH]c(O)n1", "tautomer_b": "CC(O)=Nc1c[nH]c(=O)[nH]1", "delta_h_a_to_b_kj_per_mol": 20, "delta_g_a_to_b_kj_per_mol": 23}
{"tautomer_a": "CC(=O)Nc1c[nH]c(O)n1", "tautomer_b": "C=C(O)Nc1c[nH]c(=O)[nH]1", "delta_h_a_to_b_kj_per_mol": 84, "delta_g_a_to_b_kj_per_mol": 83}
{"tautomer_a": "CC(=O)Nc1c[nH]c(O)n1", "tautomer_b": "CC(=O)Nc1c[nH]c(=O)[nH]1", "delta_h_a_to_b_kj_per_mol": -17, "delta_g_a_to_b_kj_per_mol": -19}
{"tautomer_a": "O=C(O)CC(=O)c1cccc(O)c1", "tautomer_b": "O=C1C=CC=C(C(=O)C=C(O)O)C1", "delta_h_a_to_b_kj_per_mol": 94, "delta_g_a_to_b_kj_per_mol": 94}
{"tautomer_a": "O=C(O)CC(=O)c1cccc(O)c1", "tautomer_b": "O=C(O)CC(=O)C1=CC=CC(=O)C1", "delta_h_a_to_b_kj_per_mol": 76, "delta_g_a_to_b_kj_per_mol": 72}
{"tautomer_a": "O=C(O)CC(=O)c1cccc(O)c1", "tautomer_b": "O=C(C=C(O)O)c1cccc(O)c1", "delta_h_a_to_b_kj_per_mol": 20, "delta_g_a_to_b_kj_per_mol": 23}
{"tautomer_a": "O=C(O)CC(=O)c1cccc(O)c1", "tautomer_b": "O=C(O)C=C(O)C1=CC=CC(=O)C1", "delta_h_a_to_b_kj_per_mol": 60, "delta_g_a_to_b_kj_per_mol": 60}
{"tautomer_a": "CC(=O)NN1CCC(Br)CC1=O", "tautomer_b": "CC(=O)NN1CCC(Br)C=C1O", "delta_h_a_to_b_kj_per_mol": 83, "delta_g_a_to_b_kj_per_mol": 85}
{"tautomer_a": "CC(=O)NN1CCC(Br)CC1=O", "tautomer_b": "CC(O)=NN1CCC(Br)CC1=O", "delta_h_a_to_b_kj_per_mol": 23, "delta_g_a_to_b_kj_per_mol": 29}
{"tautomer_a": "CC(=O)NN1CCC(Br)CC1=O", "tautomer_b": "C=C(O)NN1CCC(Br)C=C1O", "delta_h_a_to_b_kj_per_mol": 170, "delta_g_a_to_b_kj_per_mol": 174}
{"tautomer_a": "CC(=O)NN1CCC(Br)CC1=O", "tautomer_b": "C=C(O)NN1CCC(Br)CC1=O", "delta_h_a_to_b_kj_per_mol": 97, "delta_g_a_to_b_kj_per_mol": 102}
{"tautomer_a": "NC1=CCCS1(=O)=O", "tautomer_b": "N=C1CCCS1(=O)=O", "delta_h_a_to_b_kj_per_mol": 7, "delta_g_a_to_b_kj_per_mol": 7}
{"tautomer_a": "NC(C=O)C(=O)NCBr", "tautomer_b": "NC(=CO)C(=O)NCBr", "delta_h_a_to_b_kj_per_mol": -4, "delta_g_a_to_b_kj_per_mol": -2}
{"tautomer_a": "NC(C=O)C(=O)NCBr", "tautomer_b": "NC(=CO)C(O)=NCBr", "delta_h_a_to_b_kj_per_mol": 53, "delta_g_a_to_b_kj_per_mol": 56}
{"tautomer_a": "NC(C=O)C(=O)NCBr", "tautomer_b": "N=C(CO)C(=O)NCBr", "delta_h_a_to_b_kj_per_mol": 18, "delta_g_a_to_b_kj_per_mol": 17}
{"tautomer_a": "NC(C=O)C(=O)NCBr", "tautomer_b": "NC(C=O)=C(O)NCBr", "delta_h_a_to_b_kj_per_mol": 20, "delta_g_a_to_b_kj_per_mol": 24}
{"tautomer_a": "CC(C)(C)C1CC(Br)CCC1=O", "tautomer_b": "CC(C)(C)C1=C(O)CCC(Br)C1", "delta_h_a_to_b_kj_per_mol": 49, "delta_g_a_to_b_kj_per_mol": 47}
{"tautomer_a": "CC(C)(C)C1CC(Br)CCC1=O", "tautomer_b": "CC(C)(C)C1CC(Br)CC=C1O", "delta_h_a_to_b_kj_per_mol": 46, "delta_g_a_to_b_kj_per_mol": 45}
{"tautomer_a": "COC(=O)c1ccc(C(C)C)cc1", "tautomer_b": "COC(=O)C1C=CC(=C(C)C)C=C1", "delta_h_a_to_b_kj_per_mol": 127, "delta_g_a_to_b_kj_per_mol": 123}
{"tautomer_a": "COC(=O)c1ccc(C(C)C)cc1", "tautomer_b": "COC(O)=c1ccc(=C(C)C)cc1", "delta_h_a_to_b_kj_per_mol": 189, "delta_g_a_to_b_kj_per_mol": 182}